Conformers of C=Cc1ccc(OC)cc1 (computed, isolated molecules, atoms numbered as in the SMILES, hydrogens last, machine-learned potential, ±0.1 kcal/mol):

conformer  shape                              relative energy (kcal/mol)
1          C1-C2-C3-C4 -180°; C5-C6-O7-C8 1°  0.00
2          C1-C2-C3-C4 1°; C5-C6-O7-C8 0°     0.21